Conformers (computed, isolated molecules, atoms numbered as in the SMILES, hydrogens last, ±0.1 kcal/mol)

COC(=O)c1cnccc1Cl:

conformer  shape                               energy above the lowest (kcal/mol)
1          C1-O2-C3-O4 1°; O2-C3-C5-C6 29°     0.00
2          C1-O2-C3-O4 -2°; O2-C3-C5-C6 146°   0.19
3          C1-O2-C3-O4 176°; O2-C3-C5-C6 104°  7.32

COC(=O)c1cnccc1S(C)(=O)=O:

conformer  shape                                                   energy above the lowest (kcal/mol)
1          C1-O2-C3-O4 -3°; O2-C3-C5-C6 55°; C9-C10-S11-C12 104°   0.00
2          C1-O2-C3-O4 9°; O2-C3-C5-C6 -128°; C9-C10-S11-C12 99°   1.00
3          C1-O2-C3-O4 -10°; O2-C3-C5-C6 127°; C9-C10-S11-C12 33°  4.51